Bond lengths and angles (computed, isolated molecules, atoms numbered as in the SMILES, hydrogens last)

**C#CCNC(=O)CNC(C)=O**

bond: length (Å)
C1#C2: 1.205
C2-C3: 1.466
C3-N4: 1.447
N4-C5: 1.355
C5=O6: 1.219
C5-C7: 1.525
C7-N8: 1.451
N8-C9: 1.354
C9-C10: 1.505
C9=O11: 1.225

angle: value (degrees)
C1-C2-C3: 179.2
C2-C3-N4: 112.6
C3-N4-C5: 120.9
N4-C5-O6: 124.5
N4-C5-C7: 113.7
O6-C5-C7: 121.8
C5-C7-N8: 112.2
C7-N8-C9: 121.7
N8-C9-C10: 116.3
N8-C9-O11: 121.8
C10-C9-O11: 121.9

**C#CCNC(=O)CSC**

bond: length (Å)
C1#C2: 1.205
C2-C3: 1.466
C3-N4: 1.447
N4-C5: 1.356
C5=O6: 1.217
C5-C7: 1.522
C7-S8: 1.801
S8-C9: 1.802

angle: value (degrees)
C1-C2-C3: 178.5
C2-C3-N4: 111.9
C3-N4-C5: 121.0
N4-C5-O6: 123.9
N4-C5-C7: 115.5
O6-C5-C7: 120.6
C5-C7-S8: 116.0
C7-S8-C9: 98.6

**C#CCNC(=O)C[SiH3]**

bond: length (Å)
C1#C2: 1.204
C2-C3: 1.460
C3-N4: 1.452
N4-C5: 1.357
C5=O6: 1.221
C5-C7: 1.504
C7-Si8: 1.883

angle: value (degrees)
C1-C2-C3: 179.0
C2-C3-N4: 110.1
C3-N4-C5: 119.8
N4-C5-O6: 121.3
N4-C5-C7: 116.2
O6-C5-C7: 122.5
C5-C7-Si8: 110.3

**C#CCNC(=O)Cc1ccc(OC)cc1**

bond: length (Å)
C1#C2: 1.204
C2-C3: 1.460
C3-N4: 1.450
N4-C5: 1.352
C5=O6: 1.220
C5-C7: 1.524
C7-C8: 1.501
C8:C9: 1.390
C9:C10: 1.395
C10:C11: 1.392
C11-O12: 1.358
O12-C13: 1.414
C11:C14: 1.396
C14:C15: 1.383
C15:C8: 1.399

angle: value (degrees)
C1-C2-C3: 178.9
C2-C3-N4: 110.3
C3-N4-C5: 119.8
N4-C5-O6: 122.0
N4-C5-C7: 116.6
O6-C5-C7: 121.3
C5-C7-C8: 116.4
C7-C8-C9: 121.1
C7-C8-C15: 121.0
C9-C8-C15: 117.9
C8-C9-C10: 121.7
C9-C10-C11: 119.4
C10-C11-O12: 124.5
C10-C11-C14: 119.7